Bonds broken and formed (calculated, gas phase, 298.15 K, bond dissociation enthalpies in kcal/mol, from a machine-learned potential, ±0.5 kcal/mol)

C#CCC(O)C(=O)CO + OO → C#CO + O=C(CO)C(O)CO
Broken: C-C in C#CCC(O)C(=O)CO 125.3, O-O in OO 50.1
Formed: C-O in C#CO 122.4, C-O in O=C(CO)C(O)CO 96.8
ΔH = 175.4 - 219.2 = -43.8 kcal/mol